**Calculated reaction energies (isolated molecules, 298.15 K, from a machine-learned potential, ±2 kJ/mol)**

reaction: type | heat of reaction (kJ/mol)
C=Cc1cscn1 + hydrogen chloride (Cl) → CC(Cl)c1cscn1: addition of hydrogen chloride to the C=C bond | -58
C=Cc1cscn1 + water (O) → OCCc1cscn1: addition of water to the C=C bond | -36
C=Cc1cscn1 + nitric acid (O[N+](=O)[O-]) → C=Cc1csc([N+](=O)[O-])n1 + water (O): nitration of the aromatic ring with nitric acid | -99
C=Cc1cscn1 + 1,3-butadiene (C=CC=C) → C1=CCC(c2cscn2)CC1: Diels-Alder reaction with 1,3-butadiene | -158
C=Cc1cscn1 + water (O) → CC(O)c1cscn1: addition of water to the C=C bond | -40
C=Cc1cscn1 + hydrogen chloride (Cl) → ClCCc1cscn1: addition of hydrogen chloride to the C=C bond | -54
C=Cc1cscn1 + nitric acid (O[N+](=O)[O-]) → C=Cc1ncsc1[N+](=O)[O-] + water (O): nitration of the aromatic ring with nitric acid | -98
C=Cc1cscn1 + chlorine (ClCl) → C=Cc1csc(Cl)n1 + hydrogen chloride (Cl): chlorination of the aromatic ring | -113
BrC=CCC1CC1 + bromine (BrBr) → BrC(Br)C(Br)CC1CC1: addition of bromine to the C=C bond | -109
BrC=CCC1CC1 + chlorine (ClCl) → ClC1(CC=CBr)CC1 + hydrogen chloride (Cl): chlorination of a saturated carbon | -128
BrC=CCC1CC1 + methane (C) → C=CBr + ethylcyclopropane (CCC1CC1): exchange of groups with methane | 23
BrC=CCC1CC1 + hydrogen chloride (Cl) → ClC(Br)CCC1CC1: addition of hydrogen chloride to the C=C bond | -57
BrC=CCC1CC1 + hydrogen bromide (Br) → BrCC(Br)CC1CC1: addition of hydrogen bromide to the C=C bond | -82
BrC=CCC1CC1 + hydrogen ([H][H]) → CC(C)CC=CBr: opening of the three-membered ring with hydrogen | -160
BrC=CCC1CC1 + water (O) → OC(CBr)CC1CC1: addition of water to the C=C bond | -56
BrC=CCC1CC1 + hydrogen bromide (Br) → BrC(Br)CCC1CC1: addition of hydrogen bromide to the C=C bond | -64
O=C(CBr)NCS + ammonia (N) → NCC(=O)NCS + hydrogen bromide (Br): exchange of bromine for amino | 7
O=C(CBr)NCS + methane (C) → bromomethane (CBr) + CC(=O)NCS: exchange of groups with methane | 8
O=C(CBr)NCS + chlorine (ClCl) → O=C(NCS)C(Cl)Br + hydrogen chloride (Cl): chlorination of a saturated carbon | -97
O=C(CBr)NCS + methane (C) → bromoethane (CCBr) + O=CNCS: exchange of groups with methane | 29
O=C(CBr)NCS + chlorine (ClCl) → O=C(CBr)NC(S)Cl + hydrogen chloride (Cl): chlorination of a saturated carbon | -109
O=C(CBr)NCS + hydrogen chloride (Cl) → O=C(CCl)NCS + hydrogen bromide (Br): exchange of bromine for chlorine | 8
O=C(CBr)NCS + water (O) → NCS + O=C(O)CBr: hydrolysis of the C(=O)-N bond | 37
COC(=O)C(C)=NO + water (O) → CC(=NO)C(=O)O + methanol (CO): hydrolysis of the C(=O)-O bond | 14
COC(=O)C(C)=NO + chlorine (ClCl) → CC(=NO)C(=O)OCCl + hydrogen chloride (Cl): chlorination of a saturated carbon | -117
COC(=O)C(C)=NO + methane (C) → CC=NO + methyl acetate (COC(C)=O): exchange of groups with methane | 9
COC(=O)C(C)=NO + hydrogen ([H][H]) → COC(=O)C(C)NO: hydrogenation of the C=N bond | -63
COC(=O)C(C)=NO + chlorine (ClCl) → COC(=O)C(CCl)=NO + hydrogen chloride (Cl): chlorination of a saturated carbon | -100
CCCNCNC(C)=O + methane (C) → ethane (CC) + CCCNCNC=O: exchange of groups with methane | 37
CCCNCNC(C)=O + chlorine (ClCl) → CCCNCNC(=O)CCl + hydrogen chloride (Cl): chlorination of a saturated carbon | -120
CCCNCNC(C)=O + water (O) → acetic acid (CC(=O)O) + CCCNCN: hydrolysis of the C(=O)-N bond | 22
CCCNCNC(C)=O + chlorine (ClCl) → CC(=O)NCNCC(C)Cl + hydrogen chloride (Cl): chlorination of a saturated carbon | -142